# Computed torsional profiles (gas phase, the rest relaxed at each angle, atoms numbered as in the SMILES, hydrogens last, ±0.004 eV)

## C[P@@H]CN

{"c1_p2_c3_n4_angle_degrees": -120, "energy_ev": 0.098}
{"c1_p2_c3_n4_angle_degrees": -60, "energy_ev": 0.034}
{"c1_p2_c3_n4_angle_degrees": 0, "energy_ev": 0.153}
{"c1_p2_c3_n4_angle_degrees": 60, "energy_ev": 0.006}
{"c1_p2_c3_n4_angle_degrees": 120, "energy_ev": 0.131}
{"c1_p2_c3_n4_angle_degrees": 180, "energy_ev": 0.019}

## O=[N+]([O-])C[C@@H]1CO1

{"n2_c4_c5_c6_angle_degrees": -120, "energy_ev": 0.050}
{"n2_c4_c5_c6_angle_degrees": -60, "energy_ev": 0.047}
{"n2_c4_c5_c6_angle_degrees": 0, "energy_ev": 0.070}
{"n2_c4_c5_c6_angle_degrees": 60, "energy_ev": 0.105}
{"n2_c4_c5_c6_angle_degrees": 120, "energy_ev": 0.052}
{"n2_c4_c5_c6_angle_degrees": 180, "energy_ev": 0.064}

## C#CC/C(=C/Cl)C1CC1

{"c3_c4_c7_c8_angle_degrees": -120, "energy_ev": 0.045}
{"c3_c4_c7_c8_angle_degrees": -60, "energy_ev": 0.002}
{"c3_c4_c7_c8_angle_degrees": 0, "energy_ev": 0.006}
{"c3_c4_c7_c8_angle_degrees": 60, "energy_ev": 0.002}
{"c3_c4_c7_c8_angle_degrees": 120, "energy_ev": 0.045}
{"c3_c4_c7_c8_angle_degrees": 180, "energy_ev": 0.121}

## CC#Cc1ccc(CF)o1

{"c6_c7_c8_f9_angle_degrees": -120, "energy_ev": 0.014}
{"c6_c7_c8_f9_angle_degrees": -60, "energy_ev": 0.051}
{"c6_c7_c8_f9_angle_degrees": 0, "energy_ev": 0.054}
{"c6_c7_c8_f9_angle_degrees": 60, "energy_ev": 0.051}
{"c6_c7_c8_f9_angle_degrees": 120, "energy_ev": 0.014}
{"c6_c7_c8_f9_angle_degrees": 180, "energy_ev": 0.194}